Vibrations of CC(=O)C[C@](N)(O)c1ccc(Cl)cc1, C10H12ClNO2 (calculated, isolated molecules, harmonic)

Vibrational wavenumbers, cm⁻¹: 35, 52, 58, 89, 115, 146, 195, 215, 270, 315, 322, 350, 365, 384, 418, 464, 480, 488, 506, 562, 576, 589, 640, 713, 737, 793, 825, 845, 849, 867, 898, 944, 978, 983, 995, 1013, 1036, 1104, 1119, 1129, 1153, 1193, 1197, 1227, 1266, 1271, 1311, 1326, 1364, 1403, 1426, 1436, 1465, 1472, 1485, 1531, 1621, 1646, 1665, 1757, 3043, 3048, 3094, 3118, 3167, 3198, 3206, 3214, 3225, 3501, 3587, 3759
Zero-point energy: 5.631 eV
Entropy at 298.15 K (vibrations below 60 cm^-1 counted as 60): 491.2 J/(mol K)
Rotational constants (GHz): 1.700, 0.253, 0.246